## Calculated bond dissociation enthalpy by substituent (isolated molecules, 298.15 K, ±2 kJ/mol)

substituent	molecule	product	bond dissociation enthalpy (kJ/mol)
methoxycarbonyl	COC(=O)CC(O)(OC)OC	CO[C](O)CC(=O)OC + C[O]	382
H	COC(C)(O)OC	C[O] + CO[C](C)O	389
4-methylphenyl	COC(O)(Cc1ccc(C)cc1)OC	C[O] + CO[C](O)Cc1ccc(C)cc1	390
vinyl	C=CCC(O)(OC)OC	C=CC[C](O)OC + C[O]	393
2-thienyl	COC(O)(Cc1cccs1)OC	C[O] + CO[C](O)Cc1cccs1	393